## Geometry and vibrations (calculated, gas phase, Å, at the energy minimum)

### CC(=O)Nc1cccc2ccc(S)cc12, C12H11NOS

26
C12H11NOS
C -1.593 1.685 -2.457
S -3.951 0.615 -1.449
C 0.800 -0.191 0.514
C 2.166 -0.019 0.475
C -0.031 0.414 -0.481
H 2.778 -0.493 1.223
O 1.911 -2.085 2.451
C 0.727 -1.822 2.408
C -0.234 1.848 -2.448
H 0.191 -2.650 4.287
C -1.436 0.224 -0.538
H 0.240 2.473 -3.193
H 3.828 0.880 -0.546
N 0.166 -0.935 1.524
H -4.160 0.764 -2.761
C 0.582 1.224 -1.473
H -2.203 2.188 -3.194
C -0.275 -2.491 3.320
H -1.189 -1.914 3.445
H -0.824 -0.803 1.615
H -0.531 -3.463 2.901
C -2.201 0.847 -1.495
H 2.437 1.998 -2.255
C 1.986 1.387 -1.484
C 2.754 0.767 -0.536
H -1.936 -0.448 0.146

Vibrational wavenumbers, cm⁻¹: 21, 34, 57, 98, 108, 111, 164, 208, 221, 285, 314, 340, 372, 417, 458, 496, 505, 523, 537, 567, 617, 639, 657, 674, 758, 782, 790, 837, 852, 862, 886, 927, 948, 963, 976, 992, 1017, 1056, 1074, 1103, 1133, 1167, 1197, 1229, 1254, 1292, 1297, 1357, 1404, 1409, 1418, 1464, 1479, 1481, 1499, 1529, 1574, 1623, 1635, 1672, 1765, 2711, 3055, 3130, 3164, 3178, 3178, 3183, 3198, 3203, 3254, 3667
Zero-point energy: 527 kJ/mol
Entropy at 298.15 K (vibrations below 60 cm^-1 counted as 60): 496.6 J/(mol K)
Rotational constants (GHz): 0.767, 0.370, 0.251

### CC(=O)Nc1cnccc1Cc1ccccc1, C14H14N2O

31
C14H14N2O
H -1.944 0.591 0.854
N -0.210 2.057 -3.353
C 0.444 2.034 -2.191
H 0.995 -3.803 -0.637
O 1.884 3.257 -0.002
H 1.739 2.626 2.686
C -0.015 1.342 -1.067
C -1.786 -0.108 0.029
H 0.544 0.512 0.734
H -2.769 -0.496 -0.245
N 0.704 1.309 0.141
C -0.915 -1.246 0.518
C 0.512 -3.147 0.074
C -1.356 1.380 -3.433
H 1.965 0.912 2.289
C -0.728 -1.452 1.885
C 2.166 1.932 1.964
H 1.366 2.591 -2.136
H 3.239 2.100 1.934
H 0.203 -2.643 3.408
C -1.222 0.636 -1.152
C -1.889 0.663 -2.371
H -2.825 0.134 -2.486
C -0.283 -2.103 -0.383
C 1.592 2.247 0.603
C 0.691 -3.347 1.439
H -0.406 -1.943 -1.447
H 1.313 -4.157 1.793
C 0.069 -2.497 2.345
H -1.866 1.411 -4.386
H -1.212 -0.791 2.593

Vibrational wavenumbers, cm⁻¹: 24, 29, 36, 46, 63, 85, 130, 180, 217, 257, 291, 306, 357, 407, 410, 445, 473, 531, 542, 556, 582, 626, 633, 636, 689, 712, 747, 750, 820, 836, 850, 864, 873, 916, 944, 955, 978, 985, 993, 1010, 1018, 1023, 1050, 1058, 1084, 1101, 1174, 1176, 1199, 1202, 1220, 1230, 1258, 1269, 1288, 1316, 1339, 1354, 1372, 1406, 1452, 1477, 1480, 1488, 1498, 1509, 1532, 1560, 1619, 1631, 1645, 1652, 1767, 3033, 3054, 3079, 3134, 3154, 3166, 3173, 3176, 3188, 3190, 3198, 3209, 3234, 3601
Zero-point energy: 663 kJ/mol
Entropy at 298.15 K (vibrations below 60 cm^-1 counted as 60): 520.6 J/(mol K)
Rotational constants (GHz): 0.631, 0.382, 0.273

### c1cc(NCCc2ccc3ncnnc3c2)cnn1, C13H12N6

31
C13H12N6
N -5.191 1.243 0.395
N -3.775 1.727 -1.480
H 2.435 2.191 -0.513
N 4.578 0.071 -1.742
H 1.785 -1.429 2.299
N 3.878 1.195 -1.547
C -0.945 -0.767 0.292
C -0.680 -0.121 -0.951
H 0.273 -0.298 -1.434
H -5.670 2.468 -1.191
H 0.427 -0.390 2.680
H -0.337 -2.412 1.516
H 4.900 -1.853 -1.169
C -4.886 1.838 -0.794
C 1.021 -0.788 1.858
C 2.620 0.170 0.245
C -3.116 0.285 0.310
H -2.405 -1.033 1.849
H 3.180 -1.893 0.616
C -2.843 0.921 -0.917
C 4.305 -0.973 -0.967
H 1.096 1.159 1.106
C 0.120 -1.614 0.929
C 3.340 -0.996 0.035
N 1.666 0.337 1.214
H -1.400 1.191 -2.492
C -1.596 0.703 -1.548
H 0.727 -2.084 0.154
N -4.307 0.467 0.946
C -2.153 -0.560 0.908
C 2.954 1.243 -0.607

Vibrational wavenumbers, cm⁻¹: 18, 30, 46, 71, 86, 141, 174, 202, 253, 279, 318, 380, 394, 406, 423, 451, 474, 482, 484, 539, 544, 578, 619, 642, 671, 690, 729, 759, 794, 810, 826, 844, 862, 893, 913, 915, 926, 960, 967, 982, 988, 1002, 1005, 1028, 1056, 1060, 1112, 1137, 1148, 1168, 1184, 1206, 1220, 1265, 1270, 1295, 1313, 1319, 1351, 1370, 1392, 1404, 1412, 1444, 1461, 1479, 1491, 1502, 1531, 1540, 1551, 1606, 1614, 1633, 1668, 3051, 3058, 3099, 3113, 3155, 3175, 3186, 3186, 3208, 3209, 3210, 3613
Zero-point energy: 634 kJ/mol
Entropy at 298.15 K (vibrations below 60 cm^-1 counted as 60): 513.0 J/(mol K)
Rotational constants (GHz): 0.992, 0.183, 0.165

### CC(C)C[C@H](C)C(F)(F)F, C7H13F3

23
C7H13F3
H -1.425 -1.633 -0.572
C 0.399 -0.410 1.139
H -1.450 0.847 -0.591
C 0.592 0.328 -0.186
C -0.308 1.111 -2.371
C 1.690 -0.401 1.924
H 0.204 -1.466 0.946
H 1.425 -0.124 -0.729
H -0.581 1.236 2.143
H 0.008 2.128 -2.140
H -1.917 -1.053 -2.157
C -0.729 0.169 1.983
H -1.175 1.166 -3.029
F 2.699 -0.951 1.234
F 1.582 -1.095 3.067
C -0.632 0.332 -1.102
H -1.683 0.032 1.478
F 2.075 0.839 2.258
H 0.876 1.361 0.029
H -0.273 -1.640 -1.909
H 0.500 0.624 -2.920
H -0.789 -0.321 2.952
C -1.090 -1.080 -1.448

Vibrational wavenumbers, cm⁻¹: 46, 72, 100, 136, 209, 228, 244, 254, 273, 311, 330, 408, 416, 438, 484, 574, 584, 666, 808, 841, 870, 922, 935, 977, 987, 1033, 1054, 1122, 1151, 1182, 1198, 1207, 1217, 1283, 1309, 1320, 1362, 1384, 1388, 1409, 1420, 1422, 1429, 1490, 1496, 1502, 1511, 1513, 1517, 1520, 3028, 3029, 3030, 3036, 3053, 3065, 3084, 3101, 3106, 3111, 3114, 3132, 3141
Zero-point energy: 512 kJ/mol
Entropy at 298.15 K (vibrations below 60 cm^-1 counted as 60): 435.2 J/(mol K)
Rotational constants (GHz): 2.269, 0.700, 0.667

### CO[C@H]1NCSc2ncc3cn[nH]c3c21, C9H10N4OS

25
C9H10N4OS
C 0.348 3.116 -0.142
H 2.787 0.676 -0.800
H 0.162 3.230 -1.214
H 1.923 0.501 1.982
H -3.966 -2.454 -0.583
C -3.154 -1.750 -0.530
C -0.976 -3.053 0.190
S 2.505 -1.592 0.967
C 0.836 -1.647 0.425
H -2.117 1.144 -0.668
C 0.811 0.813 -0.354
H -1.362 -4.063 0.244
N -2.168 0.142 -0.665
C -1.790 -1.974 -0.183
N 2.206 0.939 -0.016
H -0.298 3.791 0.411
H 1.391 3.349 0.065
N 0.293 -2.889 0.507
C 2.587 0.211 1.168
O 0.024 1.802 0.285
C -1.193 -0.710 -0.275
H 3.612 0.443 1.445
H 0.740 0.965 -1.440
C 0.172 -0.512 -0.020
N -3.371 -0.480 -0.800

Vibrational wavenumbers, cm⁻¹: 56, 98, 102, 127, 168, 206, 233, 255, 279, 315, 365, 371, 398, 462, 482, 518, 552, 581, 617, 661, 676, 692, 746, 764, 785, 836, 866, 904, 933, 952, 955, 994, 1047, 1087, 1094, 1128, 1170, 1178, 1184, 1215, 1237, 1252, 1300, 1312, 1318, 1353, 1368, 1379, 1421, 1457, 1467, 1471, 1476, 1494, 1502, 1515, 1527, 1617, 1653, 2972, 3007, 3074, 3100, 3140, 3153, 3173, 3258, 3555, 3679
Zero-point energy: 510 kJ/mol
Entropy at 298.15 K (vibrations below 60 cm^-1 counted as 60): 458.7 J/(mol K)
Rotational constants (GHz): 0.794, 0.543, 0.332

### C[C@](CO)(OC(F)(F)F)n1nnnc1C#CC1CCCC1, C12H15F3N4O2

36
C12H15F3N4O2
C 0.065 -0.762 1.570
O 0.012 0.288 -1.796
C -0.930 -0.333 1.035
C 2.742 0.685 1.952
C -1.854 0.289 -3.408
H 1.961 1.356 1.586
H 2.365 1.385 3.998
C 2.515 -0.712 1.387
C 1.302 -1.218 2.195
C 0.318 1.594 -1.937
H -1.111 0.022 -4.156
H -0.789 -2.019 -1.052
H 3.705 1.108 1.672
F -0.599 2.408 -1.417
C 2.597 0.469 3.459
H 3.375 -1.347 1.611
H 1.277 -2.307 2.243
N -2.198 0.250 -0.980
H 1.760 -1.360 4.328
H -2.149 -2.155 -2.196
H 0.551 -0.150 3.947
N -3.377 0.844 -1.241
H -3.740 0.041 -3.205
N -3.128 0.733 0.919
C -1.310 -0.202 -2.058
H -1.967 1.373 -3.395
F 1.466 1.798 -1.315
C 1.485 -0.592 3.608
H 2.338 -0.734 0.314
C -1.176 -1.707 -2.018
F 0.476 1.945 -3.215
H 3.534 0.082 3.859
O -3.052 -0.355 -3.750
C -2.057 0.188 0.364
N -3.920 1.118 -0.104
H -0.488 -2.020 -2.800

Vibrational wavenumbers, cm⁻¹: 8, 21, 24, 37, 47, 64, 76, 126, 136, 160, 172, 182, 218, 236, 251, 275, 298, 325, 336, 353, 362, 432, 454, 475, 501, 528, 538, 544, 557, 594, 625, 645, 673, 702, 708, 725, 751, 812, 841, 852, 878, 909, 921, 924, 944, 961, 1006, 1020, 1026, 1031, 1059, 1105, 1108, 1122, 1137, 1160, 1166, 1176, 1194, 1214, 1220, 1227, 1251, 1253, 1278, 1289, 1298, 1305, 1315, 1338, 1340, 1347, 1354, 1370, 1409, 1420, 1437, 1439, 1492, 1493, 1496, 1498, 1500, 1508, 1521, 1546, 2310, 3045, 3050, 3055, 3068, 3069, 3070, 3079, 3108, 3112, 3117, 3130, 3134, 3156, 3171, 3777
Zero-point energy: 730 kJ/mol
Entropy at 298.15 K (vibrations below 60 cm^-1 counted as 60): 606.2 J/(mol K)
Rotational constants (GHz): 0.484, 0.222, 0.187